**Bond dissociation enthalpy by substituent, calculated (isolated molecules, 298.15 K, ±0.5 kcal/mol)**

{"substituent": "nitro", "molecule": "O=C(C[N+](=O)[O-])C(O)CCO", "product": "O=C([CH][N+](=O)[O-])C(O)CCO + [H]", "bond_dissociation_enthalpy_kcal_per_mol": 96.4}
{"substituent": "formyl", "molecule": "O=CCC(=O)C(O)CCO", "product": "O=C[CH]C(=O)C(O)CCO + [H]", "bond_dissociation_enthalpy_kcal_per_mol": 91.1}
{"substituent": "4-aminophenyl", "molecule": "Nc1ccc(CC(=O)C(O)CCO)cc1", "product": "Nc1ccc([CH]C(=O)C(O)CCO)cc1 + [H]", "bond_dissociation_enthalpy_kcal_per_mol": 82.5}
{"substituent": "H", "molecule": "CC(=O)C(O)CCO", "product": "[CH2]C(=O)C(O)CCO + [H]", "bond_dissociation_enthalpy_kcal_per_mol": 97.2}
{"substituent": "methoxymethyl", "molecule": "COCCC(=O)C(O)CCO", "product": "COC[CH]C(=O)C(O)CCO + [H]", "bond_dissociation_enthalpy_kcal_per_mol": 92.9}
{"substituent": "chloromethyl", "molecule": "O=C(CCCl)C(O)CCO", "product": "O=C([CH]CCl)C(O)CCO + [H]", "bond_dissociation_enthalpy_kcal_per_mol": 93.5}